Computed reaction enthalpies from bond strengths (gas phase, 298.15 K, bond dissociation enthalpies in kcal/mol, machine-learned potential, ±0.6 kcal/mol)

CC(=O)C1CCN(CO)C(=O)C1 + hydrogen bromide (Br) → CC(=O)C1CCN(Br)C(=O)C1 + methanol (CO)
Broken: N-C in CC(=O)C1CCN(CO)C(=O)C1 95.5, Br-H in hydrogen bromide (Br) 87.2
Formed: N-Br in CC(=O)C1CCN(Br)C(=O)C1 53.4, C-H in methanol (CO) 96.0
ΔH = 182.7 - 149.4 = 33.3 kcal/mol

N#CC(CO)CCC(=O)O + chloromethane (CCl) → methane (C) + N#CC(CO)CC(Cl)C(=O)O
Broken: H-C in N#CC(CO)CCC(=O)O 93.8, C-Cl in chloromethane (CCl) 83.6
Formed: H-C in methane (C) 104.7, C-Cl in N#CC(CO)CC(Cl)C(=O)O 70.8
ΔH = 177.4 - 175.5 = 1.9 kcal/mol

C#CC1CN(C(F)(F)F)CCO1 + chlorine (ClCl) → FC(F)(F)N1CCOC(Cl)C1 + chloroacetylene (C#CCl)
Broken: C-C in C#CC1CN(C(F)(F)F)CCO1 120.5, Cl-Cl in chlorine (ClCl) 57.8
Formed: C-Cl in FC(F)(F)N1CCOC(Cl)C1 84.0, C-Cl in chloroacetylene (C#CCl) 109.6
ΔH = 178.3 - 193.6 = -15.3 kcal/mol